## Computed bond dissociation enthalpies of O=C(O)c1ccc(C2CCC2)cc1 (gas phase, 298.15 K, machine-learned potential, ±2 kJ/mol)

bond  radicals formed                  bond dissociation enthalpy (kJ/mol)
C-O   O=[C]c1ccc(C2CCC2)cc1 + [OH]     457.8
C-C   O=[C]O + [c]1ccc(C2CCC2)cc1      450.2
C-C   O=C(O)c1cc[c]cc1 + [CH]1CCC1     436.7
O-H   [O]C(=O)c1ccc(C2CCC2)cc1 + [H]   457.1
C-H   O=C(O)c1[c]cc(C2CCC2)cc1 + [H]   475.5
C-H   O=C(O)c1c[c]c(C2CCC2)cc1 + [H]   470.2
C-H   O=C(O)c1ccc([C]2CCC2)cc1 + [H]   356.0
C-H   O=C(O)c1ccc(C2[CH]CC2)cc1 + [H]  419.6
C-H   O=C(O)c1ccc(C2C[CH]C2)cc1 + [H]  419.1